Torsional energies, computed (gas phase, the rest relaxed at each angle, atoms numbered as in the SMILES, hydrogens last, from a machine-learned potential, ±0.1 kcal/mol):

CC=C=CC(=O)OC:

{"c3_c4_c5_o6_angle_degrees": -150, "relative_energy_kcal_per_mol": 0.9}
{"c3_c4_c5_o6_angle_degrees": -120, "relative_energy_kcal_per_mol": 3.5}
{"c3_c4_c5_o6_angle_degrees": -90, "relative_energy_kcal_per_mol": 5.5}
{"c3_c4_c5_o6_angle_degrees": -60, "relative_energy_kcal_per_mol": 3.8}
{"c3_c4_c5_o6_angle_degrees": -30, "relative_energy_kcal_per_mol": 1.2}
{"c3_c4_c5_o6_angle_degrees": 0, "relative_energy_kcal_per_mol": 0.1}
{"c3_c4_c5_o6_angle_degrees": 30, "relative_energy_kcal_per_mol": 1.2}
{"c3_c4_c5_o6_angle_degrees": 60, "relative_energy_kcal_per_mol": 3.8}
{"c3_c4_c5_o6_angle_degrees": 90, "relative_energy_kcal_per_mol": 5.5}
{"c3_c4_c5_o6_angle_degrees": 120, "relative_energy_kcal_per_mol": 3.5}
{"c3_c4_c5_o6_angle_degrees": 150, "relative_energy_kcal_per_mol": 0.9}
{"c3_c4_c5_o6_angle_degrees": 180, "relative_energy_kcal_per_mol": 0.0}

O=C(O)[C@@H]1CCCC1=O:

{"o1_c2_c4_c5_angle_degrees": -150, "relative_energy_kcal_per_mol": 1.4}
{"o1_c2_c4_c5_angle_degrees": -120, "relative_energy_kcal_per_mol": 1.0}
{"o1_c2_c4_c5_angle_degrees": -90, "relative_energy_kcal_per_mol": 1.4}
{"o1_c2_c4_c5_angle_degrees": -60, "relative_energy_kcal_per_mol": 1.9}
{"o1_c2_c4_c5_angle_degrees": -30, "relative_energy_kcal_per_mol": 1.6}
{"o1_c2_c4_c5_angle_degrees": 0, "relative_energy_kcal_per_mol": 0.5}
{"o1_c2_c4_c5_angle_degrees": 30, "relative_energy_kcal_per_mol": 0.0}
{"o1_c2_c4_c5_angle_degrees": 60, "relative_energy_kcal_per_mol": 0.5}
{"o1_c2_c4_c5_angle_degrees": 90, "relative_energy_kcal_per_mol": 0.8}
{"o1_c2_c4_c5_angle_degrees": 120, "relative_energy_kcal_per_mol": 1.8}
{"o1_c2_c4_c5_angle_degrees": 150, "relative_energy_kcal_per_mol": 3.0}
{"o1_c2_c4_c5_angle_degrees": 180, "relative_energy_kcal_per_mol": 2.7}

C#CCCC(=O)Br:

{"c3_c4_c5_o6_angle_degrees": -150, "relative_energy_kcal_per_mol": 1.9}
{"c3_c4_c5_o6_angle_degrees": -120, "relative_energy_kcal_per_mol": 1.1}
{"c3_c4_c5_o6_angle_degrees": -90, "relative_energy_kcal_per_mol": 1.3}
{"c3_c4_c5_o6_angle_degrees": -60, "relative_energy_kcal_per_mol": 1.9}
{"c3_c4_c5_o6_angle_degrees": -30, "relative_energy_kcal_per_mol": 0.9}
{"c3_c4_c5_o6_angle_degrees": 0, "relative_energy_kcal_per_mol": 0.0}
{"c3_c4_c5_o6_angle_degrees": 30, "relative_energy_kcal_per_mol": 0.9}
{"c3_c4_c5_o6_angle_degrees": 60, "relative_energy_kcal_per_mol": 1.9}
{"c3_c4_c5_o6_angle_degrees": 90, "relative_energy_kcal_per_mol": 1.3}
{"c3_c4_c5_o6_angle_degrees": 120, "relative_energy_kcal_per_mol": 1.1}
{"c3_c4_c5_o6_angle_degrees": 150, "relative_energy_kcal_per_mol": 1.9}
{"c3_c4_c5_o6_angle_degrees": 180, "relative_energy_kcal_per_mol": 2.5}